Computed tautomers (gas phase, 298.15 K, machine-learned potential, ±0.4 kcal/mol)

{"tautomer_a": "C[Si](C)(C)CCN=O", "tautomer_b": "C[Si](C)(C)CC=NO", "delta_h_a_to_b_kcal_per_mol": -17.5, "delta_g_a_to_b_kcal_per_mol": -16.8}
{"tautomer_a": "CC(O)=CNCC=O", "tautomer_b": "CC(=O)CNCC=O", "delta_h_a_to_b_kcal_per_mol": -5.9, "delta_g_a_to_b_kcal_per_mol": -6.4}
{"tautomer_a": "CC(O)=CNC=CO", "tautomer_b": "CC(=O)CNCC=O", "delta_h_a_to_b_kcal_per_mol": -11.7, "delta_g_a_to_b_kcal_per_mol": -12.6}
{"tautomer_a": "C=C(O)CNC=CO", "tautomer_b": "CC(=O)CNCC=O", "delta_h_a_to_b_kcal_per_mol": -15.6, "delta_g_a_to_b_kcal_per_mol": -16.2}
{"tautomer_a": "CC(=O)CNC=CO", "tautomer_b": "CC(=O)CNCC=O", "delta_h_a_to_b_kcal_per_mol": -4.2, "delta_g_a_to_b_kcal_per_mol": -4.3}
{"tautomer_a": "C=C(O)OCC=CCS", "tautomer_b": "CC(=O)OCC=CCS", "delta_h_a_to_b_kcal_per_mol": -26.2, "delta_g_a_to_b_kcal_per_mol": -26.0}